Geometry and vibrations, calculated (gas phase, Å, at the energy minimum)

CC(=O)C/C=C(\C)NC(C)=O, C8H13NO2:

24
CC(=O)C/C=C(\C)NC(C)=O
H 0.223 -0.734 -2.811
H -1.356 0.970 1.933
C -1.987 -0.845 1.309
H 2.383 -1.475 -1.042
H 0.984 1.721 2.106
C 0.808 1.626 1.033
H 2.773 -0.025 -0.113
N -1.089 0.187 1.364
H 0.130 -1.547 -0.223
C -3.218 -0.646 2.162
C 0.692 -0.644 -0.056
H -3.380 0.390 2.450
C 1.863 0.374 -1.988
H 1.748 1.748 0.508
H 0.156 2.446 0.727
C 1.137 -0.249 -3.151
H -4.080 -1.011 1.611
H -3.115 -1.249 3.063
C 0.161 0.309 0.724
O 2.280 1.512 -2.022
H 0.912 0.504 -3.899
C 2.023 -0.488 -0.749
O -1.821 -1.854 0.652
H 1.772 -1.020 -3.590

Harmonic vibrations (cm^-1): 31, 40, 51, 61, 73, 121, 139, 142, 180, 274, 311, 364, 383, 403, 494, 509, 514, 538, 604, 634, 681, 800, 830, 892, 904, 941, 1003, 1029, 1048, 1056, 1064, 1070, 1114, 1172, 1243, 1270, 1289, 1307, 1362, 1396, 1406, 1431, 1472, 1478, 1482, 1488, 1492, 1498, 1510, 1562, 1720, 1758, 1767, 3031, 3043, 3056, 3061, 3089, 3115, 3122, 3134, 3159, 3164, 3171, 3240, 3646
Zero-point energy: 5.482 eV
Entropy at 298.15 K (vibrations below 60 cm^-1 counted as 60): 485.4 J/(mol K)
Rotational constants (GHz): 2.100, 0.548, 0.480

CC(=O)OC[C@H](Cl)CCC=O, C7H11ClO3:

22
CC(=O)OC[C@H](Cl)CCC=O
H -0.007 3.552 -0.755
C 0.791 -1.730 0.040
H 1.584 2.783 1.036
C 1.292 0.651 0.736
H 0.830 -2.429 -0.790
H 2.095 2.223 -0.532
C -2.840 -1.242 0.209
H 0.392 0.504 1.333
Cl 2.898 -0.537 -1.110
C 0.008 2.535 -0.328
C 1.328 2.083 0.236
H 2.155 0.443 1.368
C 1.260 -0.356 -0.401
H -2.978 -1.824 1.115
H 0.624 -0.016 -1.213
H 1.389 -2.096 0.871
H -2.865 -0.185 0.470
C -1.508 -1.524 -0.408
H -3.623 -1.452 -0.511
O -0.547 -1.628 0.540
O -1.283 -1.621 -1.586
O -0.997 1.865 -0.320

Harmonic vibrations (cm^-1): 36, 58, 74, 90, 107, 109, 147, 200, 233, 282, 320, 327, 390, 462, 476, 603, 645, 667, 723, 759, 840, 874, 912, 957, 1007, 1020, 1072, 1075, 1086, 1134, 1152, 1211, 1241, 1258, 1294, 1319, 1350, 1386, 1398, 1412, 1417, 1426, 1456, 1480, 1482, 1488, 1495, 1774, 1807, 2944, 3032, 3059, 3064, 3071, 3089, 3110, 3131, 3144, 3156, 3181
Zero-point energy: 4.805 eV
Entropy at 298.15 K (vibrations below 60 cm^-1 counted as 60): 468.9 J/(mol K)
Rotational constants (GHz): 1.100, 0.744, 0.520

CN(C)[C@H]1CCC[C@H]1Cc1ccccc1, C14H21N:

36
CN(C)[C@H]1CCC[C@H]1Cc1ccccc1
C 0.044 0.431 0.517
C 1.086 -2.256 2.989
C 2.252 -0.244 1.232
C -2.979 1.050 -2.705
H -4.049 1.165 -2.607
C 0.777 -0.287 1.660
C -0.948 1.392 -3.943
H -1.726 -1.210 1.559
C -0.235 0.732 -2.946
H 2.749 0.738 -0.649
H -1.430 -2.608 2.591
C -0.113 -0.461 -0.722
H -2.779 -0.004 -0.849
H 3.105 1.724 0.750
C -2.261 0.391 -1.715
H 0.873 -0.752 -1.091
C -2.323 1.555 -3.824
C -0.878 0.224 -1.819
H 0.659 0.343 2.563
H -1.249 -0.970 3.251
H -0.944 0.775 0.829
C 2.391 1.012 0.343
H -0.430 1.776 -4.811
N 0.294 -1.631 1.943
H 0.694 -3.251 3.191
H -0.616 -1.385 -0.435
C -1.098 -1.598 2.358
H 2.921 -0.214 2.090
H -2.880 2.065 -4.597
H 2.482 -1.151 0.671
H 1.062 -1.679 3.928
H 0.840 2.356 1.049
H 2.121 -2.356 2.674
C 0.977 1.615 0.260
H 0.836 0.606 -3.046
H 0.776 2.107 -0.690

Harmonic vibrations (cm^-1): 26, 42, 71, 103, 122, 151, 158, 229, 247, 256, 277, 326, 355, 379, 403, 411, 465, 501, 524, 575, 629, 640, 659, 711, 753, 800, 824, 852, 858, 868, 910, 921, 930, 938, 985, 990, 1002, 1019, 1022, 1040, 1050, 1067, 1073, 1093, 1101, 1115, 1140, 1153, 1172, 1186, 1198, 1215, 1232, 1235, 1254, 1257, 1284, 1307, 1314, 1322, 1335, 1341, 1344, 1357, 1365, 1393, 1398, 1441, 1471, 1485, 1489, 1495, 1498, 1502, 1504, 1510, 1519, 1524, 1532, 1631, 1654, 2876, 2930, 2938, 3042, 3049, 3052, 3059, 3065, 3082, 3087, 3093, 3097, 3103, 3117, 3129, 3139, 3161, 3167, 3184, 3192, 3206
Zero-point energy: 8.821 eV
Entropy at 298.15 K (vibrations below 60 cm^-1 counted as 60): 495.6 J/(mol K)
Rotational constants (GHz): 1.200, 0.337, 0.286

CN(C)[C@H]1CCC[C@@H]1Cc1ccccc1, C14H21N:

36
CN(C)[C@H]1CCC[C@@H]1Cc1ccccc1
H 3.923 -0.021 0.364
H -1.786 -0.825 -1.099
H 3.486 -0.376 -1.311
C -2.527 -0.723 1.554
H -0.039 -1.646 -3.410
H 0.965 -2.019 -0.670
H 0.759 -1.333 1.634
C -3.460 0.207 2.000
C -1.682 1.757 2.460
C 0.767 0.110 -0.811
C 3.112 -0.366 -0.277
H -4.512 -0.042 1.996
H 0.003 0.845 -0.537
C -0.156 -1.426 1.046
H 2.870 -1.387 0.012
C -0.368 -0.843 -2.752
H 0.305 1.059 2.010
H 0.778 1.040 -2.801
H -1.347 2.722 2.816
C 2.324 1.881 -0.366
H 1.462 2.524 -0.190
H -2.859 -1.694 1.208
H -1.265 -2.449 -1.533
C -3.040 1.452 2.453
H 1.766 -0.405 -2.667
C 0.827 0.051 -2.349
C -0.753 0.824 2.012
N 1.967 0.503 -0.083
H -3.761 2.177 2.803
H -1.127 -0.281 -3.293
H -0.541 -2.436 1.201
C -0.931 -1.416 -1.434
C 0.210 -1.262 -0.432
H 2.662 2.034 -1.402
C -1.163 -0.428 1.550
H 3.129 2.193 0.300

Harmonic vibrations (cm^-1): 22, 35, 59, 68, 81, 134, 156, 224, 244, 247, 261, 288, 354, 392, 415, 435, 457, 481, 529, 551, 612, 629, 649, 716, 760, 778, 798, 822, 866, 884, 908, 935, 936, 966, 972, 992, 1006, 1018, 1035, 1039, 1051, 1071, 1076, 1094, 1114, 1119, 1133, 1171, 1175, 1190, 1196, 1198, 1227, 1237, 1256, 1280, 1288, 1306, 1314, 1328, 1334, 1339, 1358, 1362, 1373, 1399, 1429, 1444, 1473, 1485, 1488, 1491, 1494, 1502, 1506, 1511, 1523, 1525, 1532, 1630, 1653, 2951, 2957, 3006, 3020, 3035, 3045, 3051, 3064, 3065, 3076, 3081, 3088, 3098, 3111, 3116, 3124, 3166, 3170, 3183, 3191, 3204
Zero-point energy: 8.817 eV
Entropy at 298.15 K (vibrations below 60 cm^-1 counted as 60): 505.9 J/(mol K)
Rotational constants (GHz): 0.930, 0.424, 0.354

CC(=O)CCC(=O)OC(=O)CC(=O)O, C8H10O6:

24
CC(=O)CCC(=O)OC(=O)CC(=O)O
O -0.992 1.347 3.582
H -2.029 0.947 1.536
H -2.210 -3.414 -0.988
O -1.297 1.554 1.363
C -0.925 -1.709 -1.071
C -1.347 -3.070 -1.548
H -0.122 0.898 -0.887
O 1.598 2.615 0.018
C 0.671 0.229 -1.208
C 1.481 -0.216 -0.017
H 0.890 -1.686 -2.194
H -1.566 -3.053 -2.615
C 0.669 2.481 2.245
O 1.512 0.623 1.090
O -1.374 -1.209 -0.061
H 1.331 0.794 -1.866
H -0.516 -3.761 -1.399
C 0.103 -0.985 -1.917
O 2.036 -1.267 0.074
H -0.391 -0.684 -2.845
C 1.301 1.969 0.978
H 1.331 2.322 3.091
C -0.619 1.732 2.511
H 0.466 3.543 2.128

Harmonic vibrations (cm^-1): 21, 37, 44, 58, 66, 83, 92, 122, 163, 187, 250, 290, 325, 382, 402, 451, 468, 516, 523, 555, 609, 621, 632, 694, 751, 775, 781, 879, 897, 948, 974, 982, 1000, 1045, 1085, 1117, 1160, 1197, 1202, 1232, 1260, 1268, 1316, 1375, 1380, 1401, 1422, 1451, 1457, 1458, 1474, 1486, 1772, 1825, 1838, 1852, 3044, 3050, 3089, 3098, 3103, 3117, 3148, 3162, 3166, 3769
Zero-point energy: 4.922 eV
Entropy at 298.15 K (vibrations below 60 cm^-1 counted as 60): 520.3 J/(mol K)
Rotational constants (GHz): 1.038, 0.479, 0.389

COc1ccc(CO[SiH2]OC(C)=O)cc1, C10H14O4Si:

29
COc1ccc(CO[SiH2]OC(C)=O)cc1
C 3.588 -2.682 1.032
O 2.569 -3.076 0.134
O -2.783 1.714 0.950
H 1.074 1.219 -0.309
O -2.280 0.569 -1.506
H 0.692 -3.561 -1.472
H -2.252 2.839 3.266
H -0.484 2.718 3.068
H 2.647 -0.400 0.656
C -1.439 2.274 2.815
C 0.989 0.174 -0.575
C -0.966 0.760 -2.047
C -1.612 2.251 1.329
C 1.879 -0.747 -0.019
C -0.007 -0.227 -1.453
C 1.761 -2.093 -0.346
H -3.044 2.997 -1.243
H -4.537 1.140 -0.671
H 4.113 -3.591 1.307
H -1.048 0.607 -3.123
H 4.286 -1.989 0.558
C 0.760 -2.511 -1.228
H -0.881 -1.914 -2.455
C -0.108 -1.585 -1.773
H 3.169 -2.218 1.926
H -1.497 1.256 3.195
H -0.623 1.777 -1.859
Si -3.163 1.642 -0.686
O -0.805 2.658 0.528

Harmonic vibrations (cm^-1): 9, 28, 52, 60, 82, 93, 113, 120, 150, 211, 213, 244, 271, 306, 343, 378, 394, 423, 457, 522, 568, 592, 614, 646, 679, 722, 757, 776, 791, 822, 830, 847, 866, 928, 960, 964, 976, 980, 1004, 1033, 1043, 1075, 1083, 1118, 1131, 1183, 1197, 1213, 1250, 1278, 1295, 1304, 1339, 1360, 1413, 1418, 1458, 1478, 1480, 1487, 1506, 1515, 1518, 1558, 1632, 1666, 1776, 2282, 2326, 3021, 3051, 3065, 3089, 3104, 3140, 3158, 3179, 3182, 3191, 3206, 3219
Zero-point energy: 6.187 eV
Entropy at 298.15 K (vibrations below 60 cm^-1 counted as 60): 539.2 J/(mol K)
Rotational constants (GHz): 0.908, 0.287, 0.239